Calculated conformers (gas phase, atoms numbered as in the SMILES, hydrogens last, ±0.4 kJ/mol):

CS(=O)(=O)c1cscc1Cc1ccccc1:

{"conformer": "1", "shape": "C1-S2-C5-C6 97°; C8-C9-C10-C11 -113°; C9-C10-C11-C12 -129°", "delta_e_kj_per_mol": 0.0}
{"conformer": "2", "shape": "C1-S2-C5-C6 105°; C8-C9-C10-C11 1°; C9-C10-C11-C12 -86°", "delta_e_kj_per_mol": 8.5}
{"conformer": "3", "shape": "C1-S2-C5-C6 107°; C8-C9-C10-C11 63°; C9-C10-C11-C12 76°", "delta_e_kj_per_mol": 11.3}

O=C(O)C#CCc1nnn(CO)n1:

{"conformer": "1", "shape": "O1-C2-O3-H14 0°; C5-C6-C7-N8 95°; N9-N10-C11-O12 86°; N10-C11-O12-H19 -72°", "delta_e_kj_per_mol": 0.0}
{"conformer": "2", "shape": "O1-C2-O3-H14 0°; C5-C6-C7-N8 79°; N9-N10-C11-O12 85°; N10-C11-O12-H19 -72°", "delta_e_kj_per_mol": 0.1}
{"conformer": "3", "shape": "O1-C2-O3-H14 0°; C5-C6-C7-N8 78°; N9-N10-C11-O12 85°; N10-C11-O12-H19 -72°", "delta_e_kj_per_mol": 0.3}
{"conformer": "4", "shape": "O1-C2-O3-H14 0°; C5-C6-C7-N8 105°; N9-N10-C11-O12 -87°; N10-C11-O12-H19 71°", "delta_e_kj_per_mol": 0.8}
{"conformer": "5", "shape": "O1-C2-O3-H14 0°; C5-C6-C7-N8 105°; N9-N10-C11-O12 -87°; N10-C11-O12-H19 71°", "delta_e_kj_per_mol": 1.9}

CC(=O)Oc1cccc(C(=O)NCC(N)=O)c1:

{"conformer": "1", "shape": "C1-C2-O4-C5 -178°; C2-O4-C5-C6 134°; C8-C9-C10-O11 27°; C9-C10-N12-C13 -179°; C10-N12-C13-C14 -82°; hydrogen bond N15-H···O11 2.01 Å", "delta_e_kj_per_mol": 0.0}
{"conformer": "2", "shape": "C1-C2-O4-C5 179°; C2-O4-C5-C6 55°; C8-C9-C10-O11 157°; C9-C10-N12-C13 179°; C10-N12-C13-C14 83°; hydrogen bond N15-H···O11 2.03 Å", "delta_e_kj_per_mol": 1.9}
{"conformer": "3", "shape": "C1-C2-O4-C5 177°; C2-O4-C5-C6 111°; C8-C9-C10-O11 157°; C9-C10-N12-C13 -180°; C10-N12-C13-C14 83°; hydrogen bond N15-H···O11 2.05 Å", "delta_e_kj_per_mol": 2.3}
{"conformer": "4", "shape": "C1-C2-O4-C5 -180°; C2-O4-C5-C6 -61°; C8-C9-C10-O11 157°; C9-C10-N12-C13 -178°; C10-N12-C13-C14 -83°; hydrogen bond N15-H···O11 2.04 Å", "delta_e_kj_per_mol": 2.9}
{"conformer": "5", "shape": "C1-C2-O4-C5 179°; C2-O4-C5-C6 58°; C8-C9-C10-O11 164°; C9-C10-N12-C13 -177°; C10-N12-C13-C14 173°", "delta_e_kj_per_mol": 4.1}

C/C(=C\CCO)c1ccco1:

{"conformer": "1", "shape": "C2-C3-C4-C5 102°; C3-C4-C5-O6 -63°; C4-C5-O6-H20 55°; C1-C2-C7-C8 -1°", "delta_e_kj_per_mol": 0.0}
{"conformer": "2", "shape": "C2-C3-C4-C5 87°; C3-C4-C5-O6 59°; C4-C5-O6-H20 -64°; C1-C2-C7-C8 0°", "delta_e_kj_per_mol": 5.5}
{"conformer": "3", "shape": "C2-C3-C4-C5 105°; C3-C4-C5-O6 176°; C4-C5-O6-H20 -179°; C1-C2-C7-C8 -1°", "delta_e_kj_per_mol": 6.6}
{"conformer": "4", "shape": "C2-C3-C4-C5 104°; C3-C4-C5-O6 -63°; C4-C5-O6-H20 54°; C1-C2-C7-C8 164°", "delta_e_kj_per_mol": 7.1}
{"conformer": "5", "shape": "C2-C3-C4-C5 -125°; C3-C4-C5-O6 -64°; C4-C5-O6-H20 174°; C1-C2-C7-C8 -1°", "delta_e_kj_per_mol": 8.5}

C[C@@H]1N[C@@]1(/N=N/c1noc(S(C)(=O)=O)c1F)C(N)=O:

{"conformer": "1", "shape": "N3-C4-N5-N6 -11°; N5-N6-C7-N8 174°; O9-C10-S11-C12 -67°; N3-C4-C17-N18 -160°; C4-C17-N18-H28 179°; hydrogen bond N3-H···O19 2.26 Å", "delta_e_kj_per_mol": 0.0}
{"conformer": "2", "shape": "N3-C4-N5-N6 -10°; N5-N6-C7-N8 -35°; O9-C10-S11-C12 -68°; N3-C4-C17-N18 -159°; C4-C17-N18-H28 5°; hydrogen bond N3-H···O19 2.27 Å", "delta_e_kj_per_mol": 4.9}
{"conformer": "3", "shape": "N3-C4-N5-N6 -10°; N5-N6-C7-N8 -4°; O9-C10-S11-C12 72°; N3-C4-C17-N18 -160°; C4-C17-N18-H28 4°; hydrogen bond N3-H···O19 2.26 Å", "delta_e_kj_per_mol": 7.5}
{"conformer": "4", "shape": "N3-C4-N5-N6 -124°; N5-N6-C7-N8 48°; O9-C10-S11-C12 -69°; N3-C4-C17-N18 -148°; C4-C17-N18-H28 175°", "delta_e_kj_per_mol": 21.5}
{"conformer": "5", "shape": "N3-C4-N5-N6 132°; N5-N6-C7-N8 -30°; O9-C10-S11-C12 74°; N3-C4-C17-N18 -21°; C4-C17-N18-H28 174°", "delta_e_kj_per_mol": 22.3}

C[C@@H]1N[C@@]1(/N=N\c1noc(S(C)(=O)=O)c1F)C(N)=O:

{"conformer": "1", "shape": "N3-C4-N5-N6 35°; N5-N6-C7-N8 67°; O9-C10-S11-C12 -69°; N3-C4-C17-N18 -165°; C4-C17-N18-H28 1°; hydrogen bond N3-H···O19 2.28 Å", "delta_e_kj_per_mol": 0.0}
{"conformer": "2", "shape": "N3-C4-N5-N6 33°; N5-N6-C7-N8 68°; O9-C10-S11-C12 68°; N3-C4-C17-N18 -163°; C4-C17-N18-H28 -180°", "delta_e_kj_per_mol": 0.8}